# Geometry, calculated (isolated molecules, Å, at the energy minimum)

## COC(=O)[C@H]1CCOC[C@H]1/N=C/c1cncnn1, C11H14N4O3

32
COC(=O)[C@H]1CCOC[C@H]1/N=C/c1cncnn1
H -2.217 2.704 -0.627
C 0.847 2.128 1.599
N 0.284 -0.101 0.774
H 1.974 -0.989 -0.071
H 1.739 1.162 -0.090
H -0.814 4.011 0.951
H 1.569 -0.577 -3.794
H 0.097 -1.319 -3.106
N 1.438 -3.421 0.384
C 1.023 -1.085 0.461
H -0.229 -5.953 1.516
N 1.118 -4.687 0.652
H -2.066 1.278 0.393
O -0.399 2.413 2.185
H 1.453 1.655 2.369
C -0.253 1.817 -0.622
C -0.558 -2.753 1.500
C -0.479 0.878 -1.785
C -0.005 -4.915 1.319
C -1.266 3.062 1.272
H 1.340 3.059 1.286
H -2.175 3.285 1.825
H -0.050 0.039 -4.235
H -1.213 -1.958 1.829
H 0.217 2.718 -1.029
O -1.549 0.485 -2.167
C 0.559 -0.395 -3.446
O 0.687 0.524 -2.354
C 0.620 -2.459 0.796
C 0.749 1.215 0.379
N -0.881 -4.002 1.770
C -1.558 2.184 0.069

Rotational constants (GHz): 0.613, 0.271, 0.220

## COC(=O)[C@H]1CCOC[C@H]1/N=C\c1cncnn1, C11H14N4O3

32
COC(=O)[C@H]1CCOC[C@H]1/N=C\c1cncnn1
O -1.322 -0.390 -2.750
H -2.210 3.225 -1.123
C -0.203 -0.229 -2.329
N 0.858 0.365 4.321
H 0.181 0.756 0.921
N 2.727 -1.093 4.059
H 0.856 -2.820 1.176
C -0.302 0.152 0.146
H -2.143 -0.007 1.268
C 0.185 0.706 -1.206
H -0.184 2.462 -2.422
C -1.872 2.191 -1.118
H 0.112 -1.319 -4.706
H -2.435 1.626 -1.863
C 2.045 -0.135 4.679
H -0.115 -2.569 -3.470
H 1.273 0.744 -1.185
N 0.015 -1.258 0.218
C 0.360 -0.137 3.204
H -2.323 -0.269 -0.476
N 2.212 -1.601 2.945
C 0.567 -1.814 -3.852
H -0.611 0.219 2.889
C -0.381 2.118 -1.406
C 1.059 -1.114 2.483
H 2.501 0.259 5.576
H 1.518 -2.256 -4.125
O 0.868 -0.862 -2.825
O -2.162 1.692 0.182
C 0.601 -1.764 1.227
C -1.814 0.329 0.285
H 0.139 2.792 -0.723

Rotational constants (GHz): 0.728, 0.250, 0.205